# Bonds broken and formed, computed (isolated molecules, 298.15 K, bond dissociation enthalpies in kcal/mol, machine-learned potential, ±0.6 kcal/mol)

CN(C)c1c[nH]c2cc(C3CC3)ccc12 + chloromethane (CCl) → methane (C) + CN(CCl)c1c[nH]c2cc(C3CC3)ccc12: ΔH -9.8 kcal/mol
  broken: H-C in CN(C)c1c[nH]c2cc(C3CC3)ccc12 92.4, C-Cl in chloromethane (CCl) 83.6
  formed: H-C in methane (C) 104.7, C-Cl in CN(CCl)c1c[nH]c2cc(C3CC3)ccc12 81.1